Geometry, computed (isolated molecules, Å, at the energy minimum)

C=C/C=C(\CC#N)C(=O)CF, C8H8FNO:

19
C8H8FNO
C -0.7128 -0.8876 1.5795
H 1.4720 2.5458 -0.2337
C -0.8306 -0.9726 -1.4260
F 2.7485 1.0374 0.1536
C -0.5993 -0.8449 2.9140
C 1.9693 1.7281 -0.7576
H -1.4576 -1.5287 1.1267
H 0.1304 -0.2028 3.3889
C 0.9315 0.8379 -1.4250
H 0.8303 0.5708 1.2265
H -1.2289 -1.4448 3.5532
C -2.2320 -0.5719 -1.2906
N -3.3357 -0.2567 -1.1533
C 0.1289 -0.0799 0.7215
C 0.0976 -0.0851 -0.6272
O 0.7727 0.9525 -2.6261
H -0.7392 -2.0110 -1.1088
H 2.6127 2.1237 -1.5380
H -0.5579 -0.9102 -2.4776

Rotational constants (GHz): 1.231, 0.875, 0.547

NC(=O)C/C=N/CC=O, C5H8N2O2:

17
C5H8N2O2
N 0.5956 0.8332 -0.7684
H -1.0379 2.1942 -0.9893
O -0.0631 1.5397 1.7788
H 0.2312 -0.5773 1.3960
C 0.1023 -2.3171 0.2561
H -0.0991 -2.1224 -1.8373
N 0.0710 -1.5723 1.3850
H -0.0296 -2.0620 2.2552
H -0.4445 3.4209 1.1900
C -0.1758 -0.1509 -0.9885
H -1.2607 -0.0208 -1.0811
H 0.5762 2.9101 -0.9844
C 0.3553 -1.5424 -1.0379
C -0.0304 2.1124 -0.5535
C -0.1834 2.3833 0.9245
O -0.0403 -3.5243 0.2467
H 1.4332 -1.5044 -1.1919

Rotational constants (GHz): 3.384, 0.943, 0.762